Computed geometry (gas phase, Å, at the energy minimum)

C/C(=C/Br)P(C)C, C5H10BrP

Rotational constants (GHz): 2.497, 0.805, 0.678

17
C5H10BrP
C -1.658 0.766 0.036
C -0.328 0.723 -0.668
C 0.071 1.811 -1.330
Br 1.721 1.949 -2.238
P 0.725 -0.780 -0.622
C 1.835 -0.297 0.765
C -0.364 -1.950 0.286
H -2.161 1.716 -0.137
H -2.311 -0.036 -0.308
H -1.529 0.639 1.112
H -0.505 2.723 -1.385
H 2.467 -1.147 1.022
H 1.275 0.012 1.648
H 2.476 0.521 0.441
H 0.228 -2.841 0.498
H -1.197 -2.255 -0.345
H -0.747 -1.556 1.226

C/C(=C/Br)S(C)(=O)=O, C4H7BrO2S

Rotational constants (GHz): 2.109, 0.782, 0.656

15
C4H7BrO2S
C -1.109 1.452 -0.708
C 0.122 0.695 -0.306
C 1.190 1.313 0.200
Br 2.797 0.532 0.761
S 0.050 -1.067 -0.575
C 0.009 -1.741 1.056
O 1.251 -1.501 -1.218
O -1.224 -1.320 -1.181
H -0.961 2.517 -0.540
H -1.973 1.116 -0.137
H -1.333 1.281 -1.758
H 1.190 2.385 0.337
H -0.872 -1.365 1.569
H -0.060 -2.818 0.921
H 0.924 -1.478 1.578

C/C(=C\Br)S(C)(=O)=O, C4H7BrO2S

Rotational constants (GHz): 2.847, 0.531, 0.499

15
C4H7BrO2S
C -0.397 -1.572 -0.603
C 0.501 -0.585 0.065
C 1.832 -0.558 0.088
Br 2.910 -1.819 -0.785
S -0.290 0.688 1.015
C -0.991 1.739 -0.221
O -1.366 0.072 1.733
O 0.711 1.443 1.709
H -1.069 -1.077 -1.304
H -1.012 -2.073 0.143
H 0.188 -2.308 -1.147
H 2.382 0.194 0.631
H -1.496 2.534 0.324
H -0.193 2.144 -0.836
H -1.708 1.177 -0.812

C/C(=C/Br)c1ccc(F)cc1, C9H8BrF

Rotational constants (GHz): 1.325, 0.438, 0.357

19
C9H8BrF
C -1.116 -2.253 -0.096
C -1.247 -0.775 -0.344
C -2.393 -0.299 -0.836
Br -2.762 1.520 -1.155
C -0.066 0.062 -0.027
C 0.489 0.041 1.253
C 1.606 0.807 1.563
C 2.168 1.583 0.566
F 3.252 2.321 0.854
C 1.657 1.620 -0.718
C 0.534 0.855 -1.007
H -2.033 -2.781 -0.350
H -0.887 -2.449 0.952
H -0.297 -2.663 -0.686
H -3.230 -0.936 -1.075
H 0.036 -0.567 2.025
H 2.037 0.809 2.552
H 2.132 2.234 -1.468
H 0.119 0.872 -2.004